**Calculated conformers of CO[C@@H]1CCCC[C@@H]1C#COC(F)(F)F (gas phase, atoms numbered as in the SMILES, hydrogens last, machine-learned potential, ±0.1 kcal/mol)**

conformer: shape | ΔE (kcal/mol)
- 1: C1-O2-C3-C4 -174°; C10-O11-C12-F13 60°; O2 on C3 equatorial; C9 on C8 axial | 0.00
- 2: C1-O2-C3-C4 -174°; C10-O11-C12-F13 60°; O2 on C3 equatorial; C9 on C8 axial | 0.13
- 3: C1-O2-C3-C4 -73°; C10-O11-C12-F13 -180°; O2 on C3 equatorial; C9 on C8 axial | 0.65
- 4: C1-O2-C3-C4 60°; C10-O11-C12-F13 180°; O2 on C3 equatorial; C9 on C8 axial | 2.97
- 5: C1-O2-C3-C4 39°; C10-O11-C12-F13 -61°; O2 on C3 equatorial; C9 on C8 axial | 3.12